**Reaction thermochemistry (calculated, gas phase, 298.15 K, ±0.7 kcal/mol)**

reaction: ΔH (kcal/mol), ΔG (kcal/mol), log10 K
C#Cc1cnc(OC)nc1 + ClCl (chlorine) -> C#Cc1cnc(OCCl)nc1 + Cl (hydrogen chloride): -28.7, -28.0, 20.6
C#Cc1cnc(OC)nc1 + ClCl (chlorine) -> C#Cc1cnc(OC)nc1Cl + Cl (hydrogen chloride): -30.0, -29.4, 21.6
C#Cc1cnc(S(C)(=O)=O)nc1 + ClCl (chlorine) -> C#Cc1cnc(S(C)(=O)=O)nc1Cl + Cl (hydrogen chloride): -29.1, -28.4, 20.8
C#Cc1cnc(S(C)(=O)=O)nc1 + ClCl (chlorine) -> C#Cc1cnc(S(=O)(=O)CCl)nc1 + Cl (hydrogen chloride): -22.5, -21.7, 15.9
C#Cc1cnc([N+](=O)[O-])nc1 + [H][H] (hydrogen) -> C=Cc1cnc([N+](=O)[O-])nc1: -42.7, -34.4, 25.2
C#Cc1cnc([N+](=O)[O-])nc1 + O[N+](=O)[O-] (nitric acid) -> C#Cc1cnc([N+](=O)[O-])nc1[N+](=O)[O-] + O (water): -20.1, -19.4, 14.3
C#Cc1cncnc1 + ClCl (chlorine) -> C#Cc1cncnc1Cl + Cl (hydrogen chloride): -29.7, -29.6, 21.7
C#Cc1cncnc1 + [H][H] (hydrogen) -> C=Cc1cncnc1: -41.4, -33.1, 24.3
C#Cc1ncc(Br)cn1 + C (methane) -> C#C (acetylene) + Cc1ncc(Br)cn1: 1.5, 0.4, -0.3
C#Cc1ncc(Br)cn1 + [H][H] (hydrogen) -> C=Cc1ncc(Br)cn1: -46.9, -38.3, 28.1
C#Cc1ncc(C(=O)O)cn1 + ClCl (chlorine) -> C#Cc1ncc(C(=O)O)c(Cl)n1 + Cl (hydrogen chloride): -25.7, -25.0, 18.3
C#Cc1ncc(C(=O)O)cn1 + CO (methanol) -> C#Cc1ncc(C(=O)OC)cn1 + O (water): -5.4, -4.2, 3.1
C#Cc1ncc(C(C)(C)C)cn1 + O[N+](=O)[O-] (nitric acid) -> C#Cc1ncc(C(C)(C)C)c([N+](=O)[O-])n1 + O (water): -22.9, -21.3, 15.6
C#Cc1ncc(C(C)(C)C)cn1 + ClCl (chlorine) -> C#Cc1ncc(C(C)(C)CCl)cn1 + Cl (hydrogen chloride): -27.8, -27.1, 19.9
C#Cc1ncc(C(C)=O)cn1 + C (methane) -> C#Cc1ncc(C)cn1 + CC=O (acetaldehyde): 8.0, 5.3, -3.9
C#Cc1ncc(C(C)=O)cn1 + ClCl (chlorine) -> C#Cc1ncc(C(=O)CCl)cn1 + Cl (hydrogen chloride): -23.5, -22.8, 16.7
C#Cc1ncc(C(C)C)cn1 + O[N+](=O)[O-] (nitric acid) -> C#Cc1ncc(C(C)C)c([N+](=O)[O-])n1 + O (water): -25.3, -24.0, 17.6
C#Cc1ncc(C(C)C)cn1 + ClCl (chlorine) -> C#Cc1ncc(C(C)C)c(Cl)n1 + Cl (hydrogen chloride): -30.7, -29.8, 21.9
C#Cc1ncc(C(F)(F)F)cn1 + C (methane) -> C#Cc1ncc(C)cn1 + FC(F)F (fluoroform): 1.8, -0.5, 0.4
C#Cc1ncc(C(F)(F)F)cn1 + ClCl (chlorine) -> C#Cc1ncc(C(F)(F)F)c(Cl)n1 + Cl (hydrogen chloride): -27.9, -27.1, 19.9
C#Cc1ncc(C(N)=O)cn1 + [H][H] (hydrogen) -> C=Cc1ncc(C(N)=O)cn1: -47.0, -38.0, 27.8
C#Cc1ncc(C(N)=O)cn1 + O (water) -> C#Cc1ncc(C(=O)O)cn1 + N (ammonia): 0.3, 0.5, -0.3
C#Cc1ncc(C2CC2)cn1 + ClCl (chlorine) -> C#Cc1ncc(C2CC2)c(Cl)n1 + Cl (hydrogen chloride): -30.4, -30.0, 22.0
C#Cc1ncc(C2CC2)cn1 + ClCl (chlorine) -> C#Cc1ncc(C2CC2Cl)cn1 + Cl (hydrogen chloride): -26.6, -26.3, 19.3